Electron affinities of radicals (computed, isolated molecules, 298.15 K, machine-learned potential, ±0.03 eV):

radical: anion | electron affinity (eV)
[C]#Cc1nnc(CNC(C)=O)nc1NC(=O)CC#N: [C-]#Cc1nnc(CNC(C)=O)nc1NC(=O)CC#N | 4.612
C#Cc1nnc(C[N]C(C)=O)nc1NC(=O)CC#N: C#Cc1nnc(C[N-]C(C)=O)nc1NC(=O)CC#N | 3.603
C#Cc1nnc(CNC([CH2])=O)nc1NC(=O)CC#N: C#Cc1nnc(CNC([CH2-])=O)nc1NC(=O)CC#N | 2.378
C#Cc1nnc(CNC(C)=O)nc1[N]C(=O)CC#N: C#Cc1nnc(CNC(C)=O)nc1[N-]C(=O)CC#N | 4.388
C#Cc1nnc(CNC(C)=O)nc1NC(=O)[CH]C#N: C#Cc1nnc(CNC(C)=O)nc1NC(=O)[CH-]C#N | 3.640
[C]#Cc1nnc(Cl)n1C(C)c1nccn1CN: [C-]#Cc1nnc(Cl)n1C(C)c1nccn1CN | 4.191
[C]#Cc1nnc(O)s1: [C-]#Cc1nnc(O)s1 | 3.800
C#Cc1nnc([O])s1: C#Cc1nnc([O-])s1 | 3.332
[C]#Cc1nnc2noc([Si](C)(C)C)c2c1C=C: [C-]#Cc1nnc2noc([Si](C)(C)C)c2c1C=C | 3.785